## Effects of one substituent (computed, gas phase, 298.15 K, ±2 kJ/mol)

### Hydrogenation of the C=C bond with [H][H]

| substituent | molecule | product | reaction enthalpy (kJ/mol) |
| --- | --- | --- | --- |
| fluoro | CC(=O)C1C=C(F)C1 | CC(=O)C1CC(F)C1 | -141.3 |
| carboxymethyl | CC(=O)C1C=C(CC(=O)O)C1 | CC(=O)C1CC(CC(=O)O)C1 | -136.2 |
| cyano | CC(=O)C1C=C(C#N)C1 | CC(=O)C1CC(C#N)C1 | -134.2 |
| acetyl | CC(=O)C1=CC(C(C)=O)C1 | CC(=O)C1CC(C(C)=O)C1 | -131.8 |
| cyclopropyl | CC(=O)C1C=C(C2CC2)C1 | CC(=O)C1CC(C2CC2)C1 | -129.5 |

### Proton affinity

| substituent | molecule | product | proton affinity (kJ/mol) |
| --- | --- | --- | --- |
| cyano | N#Cc1cc(O)ccn1 | N#Cc1cc(O)cc[nH+]1 | 889.8 |
| methylsulfonyl | CS(=O)(=O)c1cc(O)ccn1 | CS(=O)(=O)c1cc(O)cc[nH+]1 | 912.7 |
| hydroxy | Oc1ccnc(O)c1 | Oc1cc[nH+]c(O)c1 | 927.4 |
| phenyl | Oc1ccnc(-c2ccccc2)c1 | Oc1cc[nH+]c(-c2ccccc2)c1 | 969.8 |
| dimethylamino | CN(C)c1cc(O)ccn1 | CN(C)c1cc(O)cc[nH+]1 | 983.2 |